Calculated positions (Å), relaxed positions (Å), forces (eV/Å, ±0.009) and work on the way back, half of force times distance (eV), distorted molecules. Atoms in the order of the SMILES, hydrogens last

C=C(C)C1=C[C@@H](C(=O)OC)C1

C1: at (1.579, -2.075, -2.161); relaxed (1.557, -2.128, -2.184); force (0.852, -5.370, -2.885); work (0.166)
C2: at (0.421, -1.893, -1.658); relaxed (0.390, -1.846, -1.587); force (-5.265, 2.647, 3.849); work (0.280)
C3: at (-0.817, -2.812, -1.495); relaxed (-0.747, -2.821, -1.518); force (4.140, -0.922, -1.142); work (0.162)
C4: at (0.132, -0.589, -0.950); relaxed (0.183, -0.551, -0.966); force (5.122, -0.605, -2.542); work (0.139)
C5: at (-0.843, 0.046, -0.402); relaxed (-0.854, 0.020, -0.325); force (-2.933, 1.094, 2.562); work (0.101)
C6: at (-0.033, 1.335, -0.122); relaxed (-0.119, 1.330, -0.090); force (-3.986, 0.948, 1.055); work (0.186)
C7: at (0.078, 1.605, 1.355); relaxed (0.106, 1.648, 1.362); force (2.822, -0.078, 0.785); work (0.041)
O8: at (1.164, 1.365, 1.948); relaxed (1.103, 1.414, 1.995); force (-3.528, 0.881, -0.815); work (0.110)
O9: at (-1.044, 2.159, 1.902); relaxed (-0.993, 2.211, 1.896); force (1.698, -0.292, 0.172); work (0.035)
C10: at (-0.857, 2.524, 3.302); relaxed (-0.898, 2.485, 3.297); force (-4.315, -0.991, -0.673); work (0.109)
C11: at (1.130, 0.677, -0.765); relaxed (1.077, 0.668, -0.831); force (-2.721, -0.725, -4.226); work (0.215)
H12: at (1.699, -3.112, -2.677); relaxed (1.729, -3.086, -2.654); force (0.304, 1.943, 0.839); work (0.039)
H13: at (2.339, -1.401, -2.221); relaxed (2.358, -1.402, -2.209); force (1.828, 1.757, 0.037); work (0.017)
H14: at (-0.952, -3.048, -0.472); relaxed (-1.008, -3.031, -0.480); force (-0.554, 0.152, 0.960); work (0.013)
H15: at (-0.505, -3.729, -1.980); relaxed (-0.490, -3.758, -2.007); force (-0.349, -0.500, -0.143); work (0.007)
H16: at (-1.621, -2.428, -2.018); relaxed (-1.636, -2.410, -1.998); force (-1.815, 0.866, -0.577); work (0.016)
H17: at (-1.824, -0.298, -0.030); relaxed (-1.851, -0.301, -0.055); force (0.374, 0.471, -0.527); work (0.001)
H18: at (-0.613, 2.196, -0.614); relaxed (-0.559, 2.196, -0.587); force (1.408, -0.857, 0.521); work (0.045)
H19: at (-0.059, 3.148, 3.452); relaxed (-0.091, 3.187, 3.489); force (1.668, 1.854, 0.091); work (0.011)
H20: at (-1.901, 2.917, 3.606); relaxed (-1.853, 2.913, 3.576); force (2.025, -0.230, -0.447); work (0.056)
H21: at (-0.692, 1.641, 3.855); relaxed (-0.711, 1.569, 3.849); force (0.243, -1.030, 0.626); work (0.033)
H22: at (1.330, 1.199, -1.732); relaxed (1.345, 1.155, -1.768); force (0.357, -0.637, 0.675); work (0.005)
H23: at (1.943, 0.522, -0.190); relaxed (1.959, 0.539, -0.207); force (2.623, -0.376, 1.804); work (0.002)

Sum of the work: 1.789 eV. Energy above the relaxed shape: 1.800 eV

N#CC[C@@H]1CC[C@H]1[SiH3]

N1: at (0.371, -0.995, 3.249); relaxed (0.354, -1.025, 3.237); force (-0.601, -6.372, 5.272); work (0.069)
C2: at (0.452, -0.167, 2.534); relaxed (0.460, -0.119, 2.526); force (0.593, 7.899, -5.989); work (0.216)
C3: at (0.551, 1.029, 1.599); relaxed (0.573, 1.003, 1.592); force (0.696, -2.246, -0.485); work (0.039)
C4: at (-0.152, 0.729, 0.263); relaxed (-0.150, 0.725, 0.280); force (0.264, -0.499, 0.909); work (0.009)
C5: at (-1.623, 0.288, 0.296); relaxed (-1.628, 0.288, 0.302); force (0.088, 0.136, -0.036); work (0.000)
C6: at (-1.328, -0.646, -0.876); relaxed (-1.322, -0.655, -0.880); force (0.657, -0.143, 0.216); work (0.002)
C7: at (0.209, -0.631, -0.471); relaxed (0.185, -0.577, -0.502); force (-1.240, 2.085, -1.192); work (0.090)
Si8: at (1.458, -0.526, -1.819); relaxed (1.464, -0.505, -1.858); force (0.511, 0.680, -0.777); work (0.024)
H9: at (0.166, 1.908, 2.040); relaxed (0.161, 1.890, 2.075); force (-0.528, 0.742, 0.738); work (0.008)
H10: at (1.620, 1.194, 1.409); relaxed (1.632, 1.190, 1.413); force (-0.202, -0.038, 0.110); work (-0.001)
H11: at (-0.043, 1.603, -0.381); relaxed (-0.025, 1.598, -0.364); force (0.174, -0.158, -0.160); work (0.001)
H12: at (-1.843, -0.269, 1.200); relaxed (-1.847, -0.282, 1.206); force (0.061, -0.184, 0.146); work (0.002)
H13: at (-2.391, 1.041, 0.178); relaxed (-2.385, 1.058, 0.167); force (-0.092, 0.236, -0.123); work (0.002)
H14: at (-1.542, -0.191, -1.839); relaxed (-1.524, -0.174, -1.837); force (0.226, 0.123, -0.086); work (0.003)
H15: at (-1.787, -1.605, -0.847); relaxed (-1.782, -1.640, -0.872); force (-0.415, -0.761, -0.018); work (0.013)
H16: at (0.450, -1.417, 0.189); relaxed (0.416, -1.371, 0.213); force (0.042, -0.808, 1.071); work (-0.006)
H17: at (1.076, 0.575, -2.798); relaxed (1.088, 0.575, -2.796); force (0.136, -0.437, 0.521); work (0.001)
H18: at (2.830, -0.220, -1.291); relaxed (2.801, -0.202, -1.305); force (-0.379, -0.061, -0.081); work (0.006)
H19: at (1.534, -1.769, -2.596); relaxed (1.529, -1.780, -2.599); force (0.010, -0.195, -0.035); work (0.001)

Sum of the work: 0.476 eV. Energy above the relaxed shape: 0.466 eV

O=C(/C=C(/O)F)CF

O1: at (1.541, 1.076, -0.107); relaxed (1.541, 1.076, -0.107); force (0.063, -0.005, -0.187); work (0.000)
C2: at (0.836, 0.108, -0.312); relaxed (0.836, 0.108, -0.312); force (-0.481, -0.052, 1.022); work (0.000)
C3: at (-0.518, -0.085, 0.196); relaxed (-0.518, -0.085, 0.196); force (-0.152, 0.253, -0.011); work (0.000)
C4: at (-1.147, 0.823, 0.953); relaxed (-1.147, 0.823, 0.953); force (-0.038, -0.018, -0.044); work (0.000)
O5: at (-2.380, 0.669, 1.420); relaxed (-2.380, 0.669, 1.420); force (0.015, -0.038, 0.001); work (0.000)
F6: at (-0.611, 1.970, 1.316); relaxed (-0.611, 1.970, 1.316); force (0.001, -0.003, 0.000); work (0.000)
C7: at (1.390, -1.042, -1.076); relaxed (1.416, -1.001, -1.174); force (0.941, 1.935, -4.245); work (0.260)
F8: at (0.540, -2.053, -1.362); relaxed (0.540, -2.053, -1.362); force (-0.635, -0.779, 0.477); work (0.000)
H9: at (-1.056, -0.986, -0.039); relaxed (-1.056, -0.986, -0.039); force (-0.009, -0.008, 0.009); work (0.000)
H10: at (-2.611, 1.442, 1.943); relaxed (-2.611, 1.442, 1.943); force (-0.011, 0.029, 0.025); work (0.000)
H11: at (1.675, -0.583, -2.145); relaxed (1.675, -0.583, -2.145); force (-0.435, -0.736, 2.175); work (0.000)
H12: at (2.315, -1.378, -0.690); relaxed (2.315, -1.378, -0.690); force (0.739, -0.579, 0.780); work (0.000)

Sum of the work: 0.260 eV. Energy above the relaxed shape: 0.281 eV

C=Cc1ccc(N(C)C)cc1

C1: at (0.802, -4.070, -1.274); relaxed (0.894, -4.108, -1.283); force (2.685, -0.629, -2.512); work (0.147)
C2: at (0.398, -3.320, -0.269); relaxed (0.336, -3.443, -0.265); force (-2.252, -7.973, 2.624); work (0.565)
C3: at (0.164, -2.019, -0.198); relaxed (0.159, -1.992, -0.157); force (-0.688, 7.355, 1.199); work (0.126)
C4: at (-0.641, -1.471, 0.898); relaxed (-0.604, -1.467, 0.886); force (1.231, -1.956, -1.242); work (0.026)
C5: at (-0.861, -0.144, 1.010); relaxed (-0.818, -0.104, 1.029); force (2.064, 1.389, -3.189); work (0.042)
C6: at (-0.285, 0.857, 0.085); relaxed (-0.272, 0.808, 0.113); force (-0.732, -4.307, 2.398); work (0.134)
N7: at (-0.524, 2.148, 0.308); relaxed (-0.523, 2.171, 0.208); force (1.717, 3.070, -2.511); work (0.162)
C8: at (-1.089, 2.646, 1.543); relaxed (-1.065, 2.666, 1.455); force (4.216, 2.585, -0.847); work (0.114)
C9: at (0.439, 3.110, -0.481); relaxed (0.376, 3.071, -0.482); force (-5.862, -0.555, 0.508); work (0.195)
C10: at (0.552, 0.279, -0.869); relaxed (0.529, 0.284, -0.920); force (-0.288, 0.854, -0.520); work (0.019)
C11: at (0.781, -1.051, -1.089); relaxed (0.729, -1.079, -1.048); force (-3.304, -1.367, 4.210); work (0.191)
H12: at (1.327, -3.564, -2.124); relaxed (1.276, -3.602, -2.160); force (-0.739, -0.480, 0.442); work (0.020)
H13: at (0.969, -5.164, -1.291); relaxed (0.973, -5.184, -1.260); force (-0.527, 0.854, 0.432); work (-0.003)
H14: at (-0.122, -4.048, 0.579); relaxed (-0.046, -4.015, 0.574); force (1.363, 2.187, -1.650); work (0.092)
H15: at (-1.033, -2.171, 1.669); relaxed (-1.043, -2.143, 1.609); force (0.255, 0.552, -0.750); work (0.029)
H16: at (-1.388, 0.223, 1.777); relaxed (-1.415, 0.241, 1.859); force (-1.988, 1.055, 2.783); work (0.150)
H17: at (-1.992, 2.226, 1.643); relaxed (-2.035, 2.215, 1.656); force (-3.309, -1.505, 1.016); work (0.086)
H18: at (-0.357, 2.453, 2.378); relaxed (-0.408, 2.469, 2.311); force (-1.062, 0.196, -0.347); work (0.040)
H19: at (-1.209, 3.763, 1.384); relaxed (-1.212, 3.739, 1.369); force (0.066, -1.349, 0.509); work (0.012)
H20: at (0.281, 2.953, -1.524); relaxed (0.344, 2.902, -1.557); force (0.323, -0.591, -0.682); work (0.036)
H21: at (0.054, 4.112, -0.350); relaxed (0.051, 4.092, -0.303); force (0.252, 0.227, 0.572); work (0.011)
H22: at (1.362, 2.949, -0.143); relaxed (1.417, 2.970, -0.148); force (3.825, -0.345, 1.033); work (0.099)
H23: at (0.976, 0.920, -1.562); relaxed (1.001, 0.943, -1.631); force (0.981, 1.258, -1.252); work (0.070)
H24: at (1.308, -1.444, -1.860); relaxed (1.357, -1.433, -1.855); force (1.775, -0.522, -2.228); work (0.035)

Sum of the work: 2.399 eV. Energy above the relaxed shape: 2.391 eV